# Reaction enthalpies from bond strengths (calculated, isolated molecules, 298.15 K, bond dissociation enthalpies in kJ/mol, machine-learned potential, ±2 kJ/mol)

O=C(O)C1CN(O)CCO1 + S (hydrogen sulfide) → O=C(O)S + ON1CCOCC1; broken C-C in O=C(O)C1CN(O)CCO1 370, S-H in S (hydrogen sulfide) 380; formed C-S in O=C(O)S 327, C-H in ON1CCOCC1 406; ΔH 750 - 733 = 17 kJ/mol